Relaxed molecules: calculated positions (Å); atoms in the order of the SMILES, hydrogens last

atom x y z
C1 -3.423 -1.062 1.472
C2 -2.698 -0.053 0.997
C3 -2.550 0.265 -0.460
O4 -1.199 0.196 -0.922
C5 -0.680 -1.057 -0.936
C6 0.628 -1.314 -1.069
C7 1.731 -0.365 -1.179
C8 3.042 -0.837 -1.058
C9 4.105 0.049 -1.145
N10 3.965 1.362 -1.350
C11 2.713 1.810 -1.475
C12 1.581 1.008 -1.400
S13 -2.043 1.114 2.198
C14 -0.310 0.663 2.055
O15 -2.481 0.645 3.531
H16 -3.546 -1.181 2.540
H17 -3.909 -1.760 0.801
H18 -2.863 1.287 -0.666
H19 -3.174 -0.417 -1.043
H20 -1.396 -1.864 -0.833
H21 0.894 -2.363 -1.075
H22 3.230 -1.889 -0.893
H23 5.122 -0.311 -1.048
H24 2.606 2.873 -1.651
H25 0.603 1.446 -1.526
H26 -0.213 -0.398 2.274
H27 0.055 0.895 1.057
H28 0.211 1.257 2.802

Bonds of each atom but hydrogen, with their lengths:
C1: C2 1.330, H16 1.082, H17 1.083
C2: C1 1.330, C3 1.499, S13 1.798
C3: C2 1.499, O4 1.429, H18 1.089, H19 1.093
O4: C3 1.429, C5 1.356
C5: O4 1.356, C6 1.340, H20 1.084
C6: C5 1.340, C7 1.459, H21 1.082
C7: C6 1.459, C8 1.399, C12 1.399
C8: C7 1.399, C9 1.387, H22 1.081
C9: C8 1.387, N10 1.336, H23 1.083
N10: C9 1.336, C11 1.336
C11: N10 1.336, C12 1.389, H24 1.083
C12: C7 1.399, C11 1.389, H25 1.079
S13: C2 1.798, C14 1.796, O15 1.479
C14: S13 1.796, H26 1.088, H27 1.088, H28 1.087
O15: S13 1.479

Double bonds: C1=C2, C5=C6, S13=O15
Aromatic bonds: C7:C8, C7:C12, C8:C9, C9:N10, N10:C11, C11:C12

C5=C6 Z: O4 and C7 on the same side

SMILES: C=C(CO/C=C\c1ccncc1)[S@](C)=O

---

atom x y z
C1 1.954 1.611 -0.433
C2 1.233 1.578 -1.553
O3 -0.077 1.247 -1.696
C4 -0.804 1.009 -0.511
C5 -0.621 -0.376 0.046
C6 -0.021 -1.380 -0.592
O7 -1.193 -0.422 1.277
C8 -1.184 -1.683 1.919
H9 1.567 1.330 0.533
H10 2.985 1.917 -0.501
H11 1.656 1.831 -2.515
H12 -0.544 1.742 0.255
H13 -1.853 1.149 -0.769
H14 0.078 -2.366 -0.170
H15 0.390 -1.192 -1.570
H16 -1.686 -1.543 2.870
H17 -1.718 -2.424 1.323
H18 -0.162 -2.025 2.087

Bonds of each atom but hydrogen, with their lengths:
C1: C2 1.332, H9 1.078, H10 1.078
C2: C1 1.332, O3 1.359, H11 1.081
O3: C2 1.359, C4 1.410
C4: O3 1.410, C5 1.504, H12 1.092, H13 1.089
C5: C4 1.504, C6 1.332, O7 1.358
C6: C5 1.332, H14 1.077, H15 1.077
O7: C5 1.358, C8 1.415
C8: O7 1.415, H16 1.084, H17 1.091, H18 1.091

Double bonds: C1=C2, C5=C6

SMILES: C=COCC(=C)OC

---

atom x y z
N1 0.462 -1.954 -4.050
C2 0.114 -1.600 -2.741
C3 -0.145 -2.584 -1.783
C4 -0.545 -2.236 -0.504
C5 -0.703 -0.897 -0.129
C6 -1.133 -0.518 1.230
C7 -1.333 -1.449 2.145
O8 -1.517 -2.270 2.949
C9 -1.354 0.917 1.641
C10 -0.076 1.670 1.792
C11 1.227 1.303 1.836
C12 1.978 2.510 2.019
C13 1.070 3.514 2.071
O14 -0.193 3.021 1.933
C15 -0.445 0.080 -1.092
C16 -0.046 -0.266 -2.377
H17 0.925 -2.844 -4.123
H18 0.976 -1.242 -4.541
H19 -0.036 -3.628 -2.046
H20 -0.740 -3.025 0.212
H21 -1.981 1.413 0.895
H22 -1.911 0.955 2.579
H23 1.602 0.300 1.738
H24 3.045 2.615 2.098
H25 1.148 4.577 2.194
H26 -0.538 1.128 -0.841
H27 0.145 0.514 -3.103

Bonds of each atom but hydrogen, with their lengths:
N1: C2 1.400, H17 1.006, H18 1.006
C2: N1 1.400, C3 1.398, C16 1.392
C3: C2 1.398, C4 1.385, H19 1.082
C4: C3 1.385, C5 1.399, H20 1.083
C5: C4 1.399, C6 1.475, C15 1.396
C6: C5 1.475, C7 1.321, C9 1.509
C7: C6 1.321, O8 1.164
O8: C7 1.164
C9: C6 1.509, C10 1.491, H21 1.093, H22 1.092
C10: C9 1.491, C11 1.354, O14 1.363
C11: C10 1.354, C12 1.433, H23 1.075
C12: C11 1.433, C13 1.355, H24 1.075
C13: C12 1.355, O14 1.363, H25 1.073
O14: C10 1.363, C13 1.363
C15: C5 1.396, C16 1.389, H26 1.082
C16: C2 1.392, C15 1.389, H27 1.083

Double bonds: C6=C7, C7=O8
Aromatic bonds: C2:C3, C2:C16, C3:C4, C4:C5, C5:C15, C10:C11, C10:O14, C11:C12, C12:C13, C13:O14, C15:C16

SMILES: Nc1ccc(C(=C=O)Cc2ccco2)cc1

---

atom x y z
C1 -1.828 1.249 -2.344
C2 -1.293 1.541 -0.943
C3 0.202 1.558 -0.926
C4 1.029 0.747 -0.247
C5 0.596 -0.323 0.629
N6 1.458 -1.046 1.243
C7 0.869 -2.067 2.065
N8 1.839 -2.785 2.670
O9 -0.319 -2.268 2.209
H10 -1.526 0.255 -2.672
H11 -2.915 1.298 -2.361
H12 -1.445 1.971 -3.065
H13 -1.649 2.523 -0.623
H14 -1.690 0.817 -0.235
H15 0.658 2.312 -1.560
H16 2.099 0.869 -0.339
H17 -0.466 -0.522 0.768
H18 2.798 -2.575 2.475
H19 1.585 -3.555 3.256

Bonds of each atom but hydrogen, with their lengths:
C1: C2 1.528, H10 1.089, H11 1.088, H12 1.090
C2: C1 1.528, C3 1.495, H13 1.092, H14 1.088
C3: C2 1.495, C4 1.343, H15 1.086
C4: C3 1.343, C5 1.449, H16 1.081
C5: C4 1.449, N6 1.282, H17 1.089
N6: C5 1.282, C7 1.437
C7: N6 1.437, N8 1.350, O9 1.213
N8: C7 1.350, H18 1.001, H19 1.000
O9: C7 1.213

Double bonds: C3=C4, C5=N6, C7=O9

C3=C4 Z: C2 and C5 on the same side
C5=N6 E: C4 and C7 on opposite sides

SMILES: CC/C=C\C=N\C(N)=O

---

atom x y z
O1 1.864 -0.655 -0.010
C2 0.722 -0.670 0.387
C3 0.128 -1.881 1.056
O4 1.009 -2.966 1.015
N5 -0.142 0.442 0.345
C6 -0.176 1.077 -0.753
C7 -0.995 2.308 -0.940
F8 -1.649 2.672 0.202
H9 -0.119 -1.599 2.083
H10 -0.813 -2.130 0.556
H11 1.841 -2.623 0.666
H12 0.401 0.758 -1.626
H13 -0.340 3.125 -1.252
H14 -1.730 2.140 -1.732

Bonds of each atom but hydrogen, with their lengths:
O1: C2 1.209
C2: O1 1.209, C3 1.506, N5 1.409
C3: C2 1.506, O4 1.398, H9 1.093, H10 1.094
O4: C3 1.398, H11 0.965
N5: C2 1.409, C6 1.269
C6: N5 1.269, C7 1.490, H12 1.094
C7: C6 1.490, F8 1.365, H13 1.093, H14 1.093
F8: C7 1.365

Double bonds: O1=C2, N5=C6

N5=C6 E: C2 and C7 on opposite sides

SMILES: O=C(CO)/N=C/CF

---

atom x y z
C1 -2.161 -1.066 -0.710
P2 -0.483 -0.577 -1.277
C3 -0.918 0.195 -2.883
C4 -0.289 0.940 -0.290
C5 0.552 1.074 0.740
C6 1.427 -0.042 1.223
C7 0.785 -0.802 2.386
O8 -0.272 -1.354 2.252
N9 2.733 0.508 1.697
O10 2.680 1.269 2.654
O11 3.747 0.151 1.126
H12 -2.866 -0.237 -0.766
H13 -2.518 -1.880 -1.340
H14 -2.096 -1.420 0.316
H15 -1.720 0.927 -2.779
H16 -1.239 -0.584 -3.574
H17 -0.042 0.681 -3.308
H18 -0.912 1.796 -0.541
H19 0.601 1.989 1.318
H20 1.642 -0.751 0.425
H21 1.349 -0.821 3.332

Bonds of each atom but hydrogen, with their lengths:
C1: P2 1.837, H12 1.090, H13 1.089, H14 1.087
P2: C1 1.837, C3 1.834, C4 1.820
C3: P2 1.834, H15 1.091, H16 1.090, H17 1.088
C4: P2 1.820, C5 1.336, H18 1.088
C5: C4 1.336, C6 1.498, H19 1.083
C6: C5 1.498, C7 1.530, N9 1.494, H20 1.089
C7: C6 1.530, O8 1.200, H21 1.102
O8: C7 1.200
N9: C6 1.494, O10 1.224, O11 1.217
O10: N9 1.224
O11: N9 1.217

Double bonds: C4=C5, C7=O8, N9=O10

C6 [C@H]: H20, C7, N9 anticlockwise seen from C5
C4=C5 Z: P2 and C6 on the same side

SMILES: CP(C)/C=C\[C@H](C=O)[N+](=O)[O-]